## Calculated heats of reaction (isolated molecules, 298.15 K, from a machine-learned potential, ±0.03 eV)

{"reaction": "CC(=O)Oc1ccccc1C(C)C + ClCl → CC(=O)Oc1ccccc1C(C)(C)Cl + Cl", "type": "chlorination of a saturated carbon", "delta_h_ev": -1.294, "delta_g_ev": -1.220, "log10_k": 20.6}
{"reaction": "CC(=O)Oc1ccccc1C(C)C + ClCl → CC(=O)Oc1ccc(Cl)cc1C(C)C + Cl", "type": "chlorination of the aromatic ring", "delta_h_ev": -1.268, "delta_g_ev": -1.247, "log10_k": 21.1}
{"reaction": "CC(=O)Oc1ccccc1C(C)C + O[N+](=O)[O-] → CC(=O)Oc1c(C(C)C)cccc1[N+](=O)[O-] + O", "type": "nitration of the aromatic ring with nitric acid", "delta_h_ev": -1.166, "delta_g_ev": -1.084, "log10_k": 18.3}
{"reaction": "CC(=O)Oc1ccccc1C(C)C + C → CC + CCc1ccccc1OC(C)=O", "type": "exchange of groups with methane", "delta_h_ev": 0.158, "delta_g_ev": 0.107, "log10_k": -1.8}
{"reaction": "CC(=O)Oc1ccccc1C(C)C + ClCl → CC(=O)Oc1cc(Cl)ccc1C(C)C + Cl", "type": "chlorination of the aromatic ring", "delta_h_ev": -1.261, "delta_g_ev": -1.237, "log10_k": 20.9}
{"reaction": "CC(=O)Oc1ccccc1C(C)C + O → CC(=O)O + CC(C)c1ccccc1O", "type": "hydrolysis of the C(=O)-O bond", "delta_h_ev": -0.036, "delta_g_ev": -0.095, "log10_k": 1.6}
{"reaction": "CC(=O)Oc1ccccc1C(C)C + ClCl → CC(=O)Oc1ccccc1C(C)CCl + Cl", "type": "chlorination of a saturated carbon", "delta_h_ev": -1.275, "delta_g_ev": -1.241, "log10_k": 21.0}
{"reaction": "CC(=O)Oc1ccccc1C(C)C + O[N+](=O)[O-] → CC(=O)Oc1cc([N+](=O)[O-])ccc1C(C)C + O", "type": "nitration of the aromatic ring with nitric acid", "delta_h_ev": -1.321, "delta_g_ev": -1.255, "log10_k": 21.2}
{"reaction": "CC(=O)Oc1ccccc1C(N)=O + O → CC(=O)O + NC(=O)c1ccccc1O", "type": "hydrolysis of the C(=O)-O bond", "delta_h_ev": -0.406, "delta_g_ev": -0.459, "log10_k": 7.8}
{"reaction": "CC(=O)Oc1ccccc1C(N)=O + ClCl → CC(=O)Oc1c(Cl)cccc1C(N)=O + Cl", "type": "chlorination of the aromatic ring", "delta_h_ev": -1.217, "delta_g_ev": -1.194, "log10_k": 20.2}
{"reaction": "CC(=O)Oc1ccccc1C(N)=O + ClCl → NC(=O)c1ccccc1OC(=O)CCl + Cl", "type": "chlorination of a saturated carbon", "delta_h_ev": -1.023, "delta_g_ev": -0.970, "log10_k": 16.4}
{"reaction": "CC(=O)Oc1ccccc1C(N)=O + O → CC(=O)Oc1ccccc1C(=O)O + N", "type": "hydrolysis of the C(=O)-N bond", "delta_h_ev": 0.040, "delta_g_ev": 0.059, "log10_k": -1.0}
{"reaction": "CC(=O)Oc1ccccc1C(N)=O + C → CC(=O)Oc1ccccc1C + NC=O", "type": "exchange of groups with methane", "delta_h_ev": 0.289, "delta_g_ev": 0.150, "log10_k": -2.5}
{"reaction": "CC(=O)Oc1ccccc1C(N)=O + C → CC + NC(=O)c1ccccc1OC=O", "type": "exchange of groups with methane", "delta_h_ev": 0.474, "delta_g_ev": 0.460, "log10_k": -7.8}
{"reaction": "CC(=O)Oc1ccccc1C(N)=O + O[N+](=O)[O-] → CC(=O)Oc1c(C(N)=O)cccc1[N+](=O)[O-] + O", "type": "nitration of the aromatic ring with nitric acid", "delta_h_ev": -1.127, "delta_g_ev": -1.042, "log10_k": 17.6}
{"reaction": "CC(=O)Oc1ccccc1C(N)=O + ClCl → CC(=O)Oc1cc(Cl)ccc1C(N)=O + Cl", "type": "chlorination of the aromatic ring", "delta_h_ev": -1.243, "delta_g_ev": -1.223, "log10_k": 20.7}
{"reaction": "CC(=O)Oc1ccccc1C=O + OO → CC(=O)Oc1ccccc1C(=O)O + O", "type": "oxidation of the C(=O)-H group with hydrogen peroxide", "delta_h_ev": -3.746, "delta_g_ev": -3.681, "log10_k": 62.2}
{"reaction": "CC(=O)Oc1ccccc1C=O + C → C=O + CC(=O)Oc1ccccc1C", "type": "exchange of groups with methane", "delta_h_ev": 0.464, "delta_g_ev": 0.369, "log10_k": -6.2}
{"reaction": "CC(=O)Oc1ccccc1C=O + O[N+](=O)[O-] → CC(=O)Oc1ccc([N+](=O)[O-])cc1C=O + O", "type": "nitration of the aromatic ring with nitric acid", "delta_h_ev": -1.252, "delta_g_ev": -1.193, "log10_k": 20.2}
{"reaction": "CC(=O)Oc1ccccc1C=O + CO → COC(O)c1ccccc1OC(C)=O", "type": "addition of methanol to the carbonyl group", "delta_h_ev": -0.461, "delta_g_ev": 0.111, "log10_k": -1.9}
{"reaction": "CC(=O)Oc1ccccc1C=O + NO → CC(=O)Oc1ccccc1C=NO + O", "type": "oxime formation", "delta_h_ev": -0.533, "delta_g_ev": -0.512, "log10_k": 8.7}
{"reaction": "CC(=O)Oc1ccccc1C=O + CN → CN=Cc1ccccc1OC(C)=O + O", "type": "imine formation with methylamine", "delta_h_ev": -0.230, "delta_g_ev": -0.178, "log10_k": 3.0}
{"reaction": "CC(=O)Oc1ccccc1C=O + [H][H] → CC(=O)Oc1ccccc1CO", "type": "hydrogenation of the C=O bond", "delta_h_ev": -0.738, "delta_g_ev": -0.366, "log10_k": 6.2}
{"reaction": "CC(=O)Oc1ccccc1C=O + O[N+](=O)[O-] → CC(=O)Oc1c(C=O)cccc1[N+](=O)[O-] + O", "type": "nitration of the aromatic ring with nitric acid", "delta_h_ev": -1.062, "delta_g_ev": -1.009, "log10_k": 17.1}
{"reaction": "CC(=O)Oc1ccccc1CN + O[N+](=O)[O-] → CC(=O)Oc1c(CN)cccc1[N+](=O)[O-] + O", "type": "nitration of the aromatic ring with nitric acid", "delta_h_ev": -1.148, "delta_g_ev": -1.069, "log10_k": 18.1}
{"reaction": "CC(=O)Oc1ccccc1CN + ClCl → NCc1ccccc1OC(=O)CCl + Cl", "type": "chlorination of a saturated carbon", "delta_h_ev": -1.005, "delta_g_ev": -0.957, "log10_k": 16.2}
{"reaction": "CC(=O)Oc1ccccc1CN + ClCl → CC(=O)Oc1cccc(Cl)c1CN + Cl", "type": "chlorination of the aromatic ring", "delta_h_ev": -1.217, "delta_g_ev": -1.189, "log10_k": 20.1}
{"reaction": "CC(=O)Oc1ccccc1CN + O → CC(=O)O + NCc1ccccc1O", "type": "hydrolysis of the C(=O)-O bond", "delta_h_ev": -0.260, "delta_g_ev": -0.292, "log10_k": 4.9}
{"reaction": "CC(=O)Oc1ccccc1CN + ClCl → CC(=O)Oc1ccc(Cl)cc1CN + Cl", "type": "chlorination of the aromatic ring", "delta_h_ev": -1.259, "delta_g_ev": -1.238, "log10_k": 20.9}
{"reaction": "CC(=O)Oc1ccccc1CN + ClCl → CC(=O)Oc1ccccc1C(N)Cl + Cl", "type": "chlorination of a saturated carbon", "delta_h_ev": -1.430, "delta_g_ev": -1.391, "log10_k": 23.5}
{"reaction": "CC(=O)Oc1ccccc1CN + O[N+](=O)[O-] → CC(=O)Oc1ccc([N+](=O)[O-])cc1CN + O", "type": "nitration of the aromatic ring with nitric acid", "delta_h_ev": -1.312, "delta_g_ev": -1.249, "log10_k": 21.1}
{"reaction": "CC(=O)Oc1ccccc1CN + C → CC + NCc1ccccc1OC=O", "type": "exchange of groups with methane", "delta_h_ev": 0.455, "delta_g_ev": 0.447, "log10_k": -7.6}
{"reaction": "CC(=O)Oc1ccccc1F + O → CC(=O)O + Oc1ccccc1F", "type": "hydrolysis of the C(=O)-O bond", "delta_h_ev": -0.157, "delta_g_ev": -0.205, "log10_k": 3.5}
{"reaction": "CC(=O)Oc1ccccc1F + C → CC + O=COc1ccccc1F", "type": "exchange of groups with methane", "delta_h_ev": 0.456, "delta_g_ev": 0.446, "log10_k": -7.5}
{"reaction": "CC(=O)Oc1ccccc1F + O[N+](=O)[O-] → CC(=O)Oc1ccc([N+](=O)[O-])cc1F + O", "type": "nitration of the aromatic ring with nitric acid", "delta_h_ev": -1.255, "delta_g_ev": -1.193, "log10_k": 20.2}
{"reaction": "CC(=O)Oc1ccccc1F + ClCl → CC(=O)Oc1c(F)cccc1Cl + Cl", "type": "chlorination of the aromatic ring", "delta_h_ev": -1.187, "delta_g_ev": -1.163, "log10_k": 19.7}
{"reaction": "CC(=O)Oc1ccccc1F + O[N+](=O)[O-] → CC(=O)Oc1cccc([N+](=O)[O-])c1F + O", "type": "nitration of the aromatic ring with nitric acid", "delta_h_ev": -0.978, "delta_g_ev": -0.918, "log10_k": 15.5}
{"reaction": "CC(=O)Oc1ccccc1F + ClCl → O=C(CCl)Oc1ccccc1F + Cl", "type": "chlorination of a saturated carbon", "delta_h_ev": -0.974, "delta_g_ev": -0.936, "log10_k": 15.8}
{"reaction": "CC(=O)Oc1ccccc1F + ClCl → CC(=O)Oc1ccc(Cl)cc1F + Cl", "type": "chlorination of the aromatic ring", "delta_h_ev": -1.222, "delta_g_ev": -1.201, "log10_k": 20.3}
{"reaction": "CC(=O)Oc1ccccc1N + ClCl → CC(=O)Oc1ccc(Cl)cc1N + Cl", "type": "chlorination of the aromatic ring", "delta_h_ev": -1.265, "delta_g_ev": -1.245, "log10_k": 21.0}
{"reaction": "CC(=O)Oc1ccccc1N + ClCl → Nc1ccccc1OC(=O)CCl + Cl", "type": "chlorination of a saturated carbon", "delta_h_ev": -0.994, "delta_g_ev": -0.967, "log10_k": 16.4}
{"reaction": "CC(=O)Oc1ccccc1N + O[N+](=O)[O-] → CC(=O)Oc1cc([N+](=O)[O-])ccc1N + O", "type": "nitration of the aromatic ring with nitric acid", "delta_h_ev": -1.365, "delta_g_ev": -1.305, "log10_k": 22.1}
{"reaction": "CC(=O)Oc1ccccc1N + C → CC + Nc1ccccc1OC=O", "type": "exchange of groups with methane", "delta_h_ev": 0.460, "delta_g_ev": 0.433, "log10_k": -7.3}
{"reaction": "CC(=O)Oc1ccccc1N + O[N+](=O)[O-] → CC(=O)Oc1c(N)cccc1[N+](=O)[O-] + O", "type": "nitration of the aromatic ring with nitric acid", "delta_h_ev": -1.160, "delta_g_ev": -1.090, "log10_k": 18.4}
{"reaction": "CC(=O)Oc1ccccc1N + ClCl → CC(=O)Oc1c(N)cccc1Cl + Cl", "type": "chlorination of the aromatic ring", "delta_h_ev": -1.224, "delta_g_ev": -1.214, "log10_k": 20.5}
{"reaction": "CC(=O)Oc1ccccc1N + O → CC(=O)O + Nc1ccccc1O", "type": "hydrolysis of the C(=O)-O bond", "delta_h_ev": -0.068, "delta_g_ev": -0.137, "log10_k": 2.3}
{"reaction": "CC(=O)Oc1ccccc1N(C)C + ClCl → CC(=O)Oc1ccccc1N(C)CCl + Cl", "type": "chlorination of a saturated carbon", "delta_h_ev": -1.462, "delta_g_ev": -1.445, "log10_k": 24.4}
{"reaction": "CC(=O)Oc1ccccc1N(C)C + O[N+](=O)[O-] → CC(=O)Oc1c(N(C)C)cccc1[N+](=O)[O-] + O", "type": "nitration of the aromatic ring with nitric acid", "delta_h_ev": -1.125, "delta_g_ev": -1.050, "log10_k": 17.7}
{"reaction": "CC(=O)Oc1ccccc1N(C)C + ClCl → CN(C)c1ccccc1OC(=O)CCl + Cl", "type": "chlorination of a saturated carbon", "delta_h_ev": -0.980, "delta_g_ev": -0.939, "log10_k": 15.9}
{"reaction": "CC(=O)Oc1ccccc1N(C)C + ClCl → CC(=O)Oc1cccc(Cl)c1N(C)C + Cl", "type": "chlorination of the aromatic ring", "delta_h_ev": -1.150, "delta_g_ev": -1.130, "log10_k": 19.1}
{"reaction": "CC(=O)Oc1ccccc1N(C)C + C → CC + CN(C)c1ccccc1OC=O", "type": "exchange of groups with methane", "delta_h_ev": 0.444, "delta_g_ev": 0.434, "log10_k": -7.3}
{"reaction": "CC(=O)Oc1ccccc1N(C)C + ClCl → CC(=O)Oc1c(Cl)cccc1N(C)C + Cl", "type": "chlorination of the aromatic ring", "delta_h_ev": -1.225, "delta_g_ev": -1.203, "log10_k": 20.3}
{"reaction": "CC(=O)Oc1ccccc1N(C)C + O → CC(=O)O + CN(C)c1ccccc1O", "type": "hydrolysis of the C(=O)-O bond", "delta_h_ev": -0.200, "delta_g_ev": -0.259, "log10_k": 4.4}
{"reaction": "CC(=O)Oc1ccccc1N(C)C + O[N+](=O)[O-] → CC(=O)Oc1cc([N+](=O)[O-])ccc1N(C)C + O", "type": "nitration of the aromatic ring with nitric acid", "delta_h_ev": -1.348, "delta_g_ev": -1.290, "log10_k": 21.8}
{"reaction": "CC(=O)Oc1ccccc1S + ClCl → O=C(CCl)Oc1ccccc1S + Cl", "type": "chlorination of a saturated carbon", "delta_h_ev": -0.985, "delta_g_ev": -0.951, "log10_k": 16.1}
{"reaction": "CC(=O)Oc1ccccc1S + O[N+](=O)[O-] → CC(=O)Oc1cccc([N+](=O)[O-])c1S + O", "type": "nitration of the aromatic ring with nitric acid", "delta_h_ev": -1.138, "delta_g_ev": -1.073, "log10_k": 18.1}
{"reaction": "CC(=O)Oc1ccccc1S + C → CC + O=COc1ccccc1S", "type": "exchange of groups with methane", "delta_h_ev": 0.468, "delta_g_ev": 0.439, "log10_k": -7.4}
{"reaction": "CC(=O)Oc1ccccc1S + ClCl → CC(=O)Oc1cccc(Cl)c1S + Cl", "type": "chlorination of the aromatic ring", "delta_h_ev": -1.243, "delta_g_ev": -1.229, "log10_k": 20.8}
{"reaction": "CC(=O)Oc1ccccc1S + ClCl → CC(=O)Oc1ccc(Cl)cc1S + Cl", "type": "chlorination of the aromatic ring", "delta_h_ev": -1.236, "delta_g_ev": -1.218, "log10_k": 20.6}
{"reaction": "CC(=O)Oc1ccccc1S + O[N+](=O)[O-] → CC(=O)Oc1cc([N+](=O)[O-])ccc1S + O", "type": "nitration of the aromatic ring with nitric acid", "delta_h_ev": -1.280, "delta_g_ev": -1.231, "log10_k": 20.8}
{"reaction": "CC(=O)Oc1ccccc1S + O → CC(=O)O + Oc1ccccc1S", "type": "hydrolysis of the C(=O)-O bond", "delta_h_ev": -0.191, "delta_g_ev": -0.248, "log10_k": 4.2}
{"reaction": "CC(=O)Oc1ccccc1S(C)(=O)=O + O → CC(=O)O + CS(=O)(=O)c1ccccc1O", "type": "hydrolysis of the C(=O)-O bond", "delta_h_ev": -0.283, "delta_g_ev": -0.365, "log10_k": 6.2}
{"reaction": "CC(=O)Oc1ccccc1S(C)(=O)=O + ClCl → CC(=O)Oc1cccc(Cl)c1S(C)(=O)=O + Cl", "type": "chlorination of the aromatic ring", "delta_h_ev": -1.013, "delta_g_ev": -0.978, "log10_k": 16.5}
{"reaction": "CC(=O)Oc1ccccc1S(C)(=O)=O + O[N+](=O)[O-] → CC(=O)Oc1cccc([N+](=O)[O-])c1S(C)(=O)=O + O", "type": "nitration of the aromatic ring with nitric acid", "delta_h_ev": -0.908, "delta_g_ev": -0.829, "log10_k": 14.0}
{"reaction": "CC(=O)Oc1ccccc1S(C)(=O)=O + ClCl → CC(=O)Oc1ccc(Cl)cc1S(C)(=O)=O + Cl", "type": "chlorination of the aromatic ring", "delta_h_ev": -1.209, "delta_g_ev": -1.190, "log10_k": 20.1}
{"reaction": "CC(=O)Oc1ccccc1S(C)(=O)=O + ClCl → CS(=O)(=O)c1ccccc1OC(=O)CCl + Cl", "type": "chlorination of a saturated carbon", "delta_h_ev": -1.001, "delta_g_ev": -0.980, "log10_k": 16.6}
{"reaction": "CC(=O)Oc1ccccc1S(C)(=O)=O + ClCl → CC(=O)Oc1ccccc1S(=O)(=O)CCl + Cl", "type": "chlorination of a saturated carbon", "delta_h_ev": -1.000, "delta_g_ev": -0.975, "log10_k": 16.5}
{"reaction": "CC(=O)Oc1ccccc1S(C)(=O)=O + C → CC + CS(=O)(=O)c1ccccc1OC=O", "type": "exchange of groups with methane", "delta_h_ev": 0.506, "delta_g_ev": 0.456, "log10_k": -7.7}
{"reaction": "CC(=O)Oc1ccccc1S(C)(=O)=O + O[N+](=O)[O-] → CC(=O)Oc1c([N+](=O)[O-])cccc1S(C)(=O)=O + O", "type": "nitration of the aromatic ring with nitric acid", "delta_h_ev": -1.042, "delta_g_ev": -0.999, "log10_k": 16.9}
{"reaction": "CC(=O)Oc1ccccc1[N+](=O)[O-] + ClCl → O=C(CCl)Oc1ccccc1[N+](=O)[O-] + Cl", "type": "chlorination of a saturated carbon", "delta_h_ev": -0.975, "delta_g_ev": -0.937, "log10_k": 15.8}
{"reaction": "CC(=O)Oc1ccccc1[N+](=O)[O-] + ClCl → CC(=O)Oc1cc(Cl)ccc1[N+](=O)[O-] + Cl", "type": "chlorination of the aromatic ring", "delta_h_ev": -1.220, "delta_g_ev": -1.198, "log10_k": 20.2}
{"reaction": "CC(=O)Oc1ccccc1[N+](=O)[O-] + O[N+](=O)[O-] → CC(=O)Oc1c([N+](=O)[O-])cccc1[N+](=O)[O-] + O", "type": "nitration of the aromatic ring with nitric acid", "delta_h_ev": -0.989, "delta_g_ev": -0.926, "log10_k": 15.6}
{"reaction": "CC(=O)Oc1ccccc1[N+](=O)[O-] + C → CC + O=COc1ccccc1[N+](=O)[O-]", "type": "exchange of groups with methane", "delta_h_ev": 0.494, "delta_g_ev": 0.468, "log10_k": -7.9}
{"reaction": "CC(=O)Oc1ccccc1[N+](=O)[O-] + O[N+](=O)[O-] → CC(=O)Oc1ccc([N+](=O)[O-])cc1[N+](=O)[O-] + O", "type": "nitration of the aromatic ring with nitric acid", "delta_h_ev": -1.181, "delta_g_ev": -1.123, "log10_k": 19.0}
{"reaction": "CC(=O)Oc1ccccc1[N+](=O)[O-] + O → CC(=O)O + O=[N+]([O-])c1ccccc1O", "type": "hydrolysis of the C(=O)-O bond", "delta_h_ev": -0.413, "delta_g_ev": -0.464, "log10_k": 7.8}
{"reaction": "CC(=O)Oc1ccccc1[N+](=O)[O-] + 3 [H][H] → CC(=O)Oc1ccccc1N + 2 O", "type": "reduction of the nitro group with hydrogen", "delta_h_ev": -4.943, "delta_g_ev": -4.808, "log10_k": 81.3}
{"reaction": "CC(=O)Oc1ccccc1[N+](=O)[O-] + ClCl → CC(=O)Oc1ccc(Cl)cc1[N+](=O)[O-] + Cl", "type": "chlorination of the aromatic ring", "delta_h_ev": -1.191, "delta_g_ev": -1.173, "log10_k": 19.8}
{"reaction": "CC(=O)c1ccccc1C + ClCl → CC(=O)c1ccc(Cl)cc1C + Cl", "type": "chlorination of the aromatic ring", "delta_h_ev": -1.281, "delta_g_ev": -1.262, "log10_k": 21.3}
{"reaction": "CC(=O)c1ccccc1C + ClCl → CC(=O)c1ccccc1CCl + Cl", "type": "chlorination of a saturated carbon", "delta_h_ev": -1.153, "delta_g_ev": -1.147, "log10_k": 19.4}
{"reaction": "CC(=O)c1ccccc1C + NO → CC(=NO)c1ccccc1C + O", "type": "oxime formation", "delta_h_ev": -0.440, "delta_g_ev": -0.397, "log10_k": 6.7}
{"reaction": "CC(=O)c1ccccc1C + O[N+](=O)[O-] → CC(=O)c1c(C)cccc1[N+](=O)[O-] + O", "type": "nitration of the aromatic ring with nitric acid", "delta_h_ev": -1.157, "delta_g_ev": -1.116, "log10_k": 18.9}
{"reaction": "CC(=O)c1ccccc1C + ClCl → CC(=O)c1cc(Cl)ccc1C + Cl", "type": "chlorination of the aromatic ring", "delta_h_ev": -1.260, "delta_g_ev": -1.241, "log10_k": 21.0}
{"reaction": "CC(=O)c1ccccc1C + CN → CN=C(C)c1ccccc1C + O", "type": "imine formation with methylamine", "delta_h_ev": 0.023, "delta_g_ev": 0.060, "log10_k": -1.0}
{"reaction": "CC(=O)c1ccccc1C + C → CC + Cc1ccccc1C=O", "type": "exchange of groups with methane", "delta_h_ev": 0.315, "delta_g_ev": 0.273, "log10_k": -4.6}
{"reaction": "CC(=O)c1ccccc1C + C#N → Cc1ccccc1C(C)(O)C#N", "type": "addition of hydrogen cyanide to the carbonyl group", "delta_h_ev": -0.315, "delta_g_ev": 0.182, "log10_k": -3.1}
{"reaction": "CC(=O)c1ccccc1C(C)(C)C + O[N+](=O)[O-] → CC(=O)c1c([N+](=O)[O-])cccc1C(C)(C)C + O", "type": "nitration of the aromatic ring with nitric acid", "delta_h_ev": -1.161, "delta_g_ev": -1.077, "log10_k": 18.2}
{"reaction": "CC(=O)c1ccccc1C(C)(C)C + ClCl → CC(=O)c1ccccc1C(C)(C)CCl + Cl", "type": "chlorination of a saturated carbon", "delta_h_ev": -1.282, "delta_g_ev": -1.244, "log10_k": 21.0}
{"reaction": "CC(=O)c1ccccc1C(C)(C)C + ClCl → CC(=O)c1c(Cl)cccc1C(C)(C)C + Cl", "type": "chlorination of the aromatic ring", "delta_h_ev": -1.222, "delta_g_ev": -1.193, "log10_k": 20.2}
{"reaction": "CC(=O)c1ccccc1C(C)(C)C + C → CC + CC(=O)c1ccccc1C(C)C", "type": "exchange of groups with methane", "delta_h_ev": -0.004, "delta_g_ev": -0.071, "log10_k": 1.2}
{"reaction": "CC(=O)c1ccccc1C(C)(C)C + O[N+](=O)[O-] → CC(=O)c1cc([N+](=O)[O-])ccc1C(C)(C)C + O", "type": "nitration of the aromatic ring with nitric acid", "delta_h_ev": -1.322, "delta_g_ev": -1.263, "log10_k": 21.3}
{"reaction": "CC(=O)c1ccccc1C(C)(C)C + ClCl → CC(C)(C)c1ccccc1C(=O)CCl + Cl", "type": "chlorination of a saturated carbon", "delta_h_ev": -1.079, "delta_g_ev": -1.039, "log10_k": 17.6}
{"reaction": "CC(=O)c1ccccc1C(C)(C)C + [H][H] → CC(O)c1ccccc1C(C)(C)C", "type": "hydrogenation of the C=O bond", "delta_h_ev": -0.568, "delta_g_ev": -0.170, "log10_k": 2.9}
{"reaction": "CC(=O)c1ccccc1C(C)(C)C + O → CC(C)(C)c1ccccc1C(C)(O)O", "type": "hydration of the carbonyl group", "delta_h_ev": 0.123, "delta_g_ev": 0.665, "log10_k": -11.2}